Calculated bonds broken and formed (isolated molecules, 298.15 K, bond dissociation enthalpies in kcal/mol, ±0.5 kcal/mol)

O=C(NCO)NCCl + ammonia (N) -> NCO + NC(=O)NCCl
Broken: C-N in O=C(NCO)NCCl 95.2, N-H in ammonia (N) 107.2
Formed: C-N in NCO 88.1, N-H in NC(=O)NCCl 109.0
ΔH = 202.4 - 197.1 = 5.3 kcal/mol

CC(C)(C)CC=S + chlorine (ClCl) -> S=CCCl + CC(C)(C)Cl
Broken: C-C in CC(C)(C)CC=S 67.1, Cl-Cl in chlorine (ClCl) 57.8
Formed: C-Cl in S=CCCl 62.6, C-Cl in CC(C)(C)Cl 85.4
ΔH = 124.9 - 148.0 = -23.1 kcal/mol

C=CC=CC1CO1 + chlorine (ClCl) -> hydrogen chloride (Cl) + C=CC=CC1OC1Cl
Broken: H-C in C=CC=CC1CO1 103.6, Cl-Cl in chlorine (ClCl) 57.8
Formed: H-Cl in hydrogen chloride (Cl) 103.0, C-Cl in C=CC=CC1OC1Cl 88.8
ΔH = 161.4 - 191.8 = -30.4 kcal/mol